Calculated effects of one substituent (gas phase, 298.15 K, ±0.5 kcal/mol):

Bond dissociation enthalpy:

substituent	molecule	product	bond dissociation enthalpy (kcal/mol)
aminomethyl	NCc1ccc(O[N+](=O)[O-])cc1	NCc1c[c]c(O[N+](=O)[O-])cc1 + [H]	114.6
methoxy	COc1ccc(O[N+](=O)[O-])cc1	COc1c[c]c(O[N+](=O)[O-])cc1 + [H]	114.7
phenyl	O=[N+]([O-])Oc1ccc(-c2ccccc2)cc1	O=[N+]([O-])Oc1[c]cc(-c2ccccc2)cc1 + [H]	114.9
H	O=[N+]([O-])Oc1ccccc1	O=[N+]([O-])Oc1[c]cccc1 + [H]	115.0
mercapto	O=[N+]([O-])Oc1ccc(S)cc1	O=[N+]([O-])Oc1[c]cc(S)cc1 + [H]	115.0
methoxycarbonyl	COC(=O)c1ccc(O[N+](=O)[O-])cc1	COC(=O)c1c[c]c(O[N+](=O)[O-])cc1 + [H]	115.2
formyl	O=Cc1ccc(O[N+](=O)[O-])cc1	O=Cc1c[c]c(O[N+](=O)[O-])cc1 + [H]	115.3
trifluoromethyl	O=[N+]([O-])Oc1ccc(C(F)(F)F)cc1	O=[N+]([O-])Oc1[c]cc(C(F)(F)F)cc1 + [H]	115.6

substituent	molecule	product	bond dissociation enthalpy (kcal/mol)
cyano	N#CCC(=O)C(=O)CCl	N#CCC(=O)C(=O)[CH]Cl + [H]	87.2
difluoromethyl	O=C(CCl)C(=O)CC(F)F	O=C([CH]Cl)C(=O)CC(F)F + [H]	87.5
4-pyridyl	O=C(CCl)C(=O)Cc1ccncc1	O=C([CH]Cl)C(=O)Cc1ccncc1 + [H]	87.9
H	CC(=O)C(=O)CCl	CC(=O)C(=O)[CH]Cl + [H]	87.9
4-methylphenyl	Cc1ccc(CC(=O)C(=O)CCl)cc1	Cc1ccc(CC(=O)C(=O)[CH]Cl)cc1 + [H]	88.1
acetyl	CC(=O)CC(=O)C(=O)CCl	CC(=O)CC(=O)C(=O)[CH]Cl + [H]	88.3

Loss of water:

substituent	molecule	product	reaction enthalpy (kcal/mol)
hydroxy	COC(O)(C#N)CO	COC(C#N)=CO + O	10.7
ethyl	CCCC(O)(C#N)OC	CCC=C(C#N)OC + O	12.2
H	COC(C)(O)C#N	C=C(C#N)OC + O	13.9
trifluoromethoxy	COC(O)(C#N)COC(F)(F)F	COC(C#N)=COC(F)(F)F + O	15.4
acetoxy	COC(O)(C#N)COC(C)=O	COC(C#N)=COC(C)=O + O	16.6
methoxymethyl	COCCC(O)(C#N)OC	COCC=C(C#N)OC + O	16.7